Enthalpies of isomers, computed (isolated molecules, 298.15 K)

**C11H11NO2S (±1 kJ/mol)**

isomer: ΔH relative to the lowest isomer listed (kJ/mol)
CS(=O)(=O)[C@@H]1C[C@@H]1c1ccc(C#N)cc1: 7
CS(=O)(=O)[C@@H]1C[C@H]1c1ccc(C#N)cc1: 0

**C10H14SSi (±2 kJ/mol)**

CC#Cc1ccc([Si](C)(C)C)s1: 0
C[Si](C)(C)C1=C[C@@H]1c1cccs1: 83
[SiH3][C@@H]1CCC=C[C@@H]1c1cccs1: 41

**C16H22N2O (±3 kJ/mol)**

O=C(Cc1ccccc1)[C@@H]1CCN[C@@H]2CCN[C@@H]2C1: 36
C(#C[C@@H]1CCCc2cnoc2C1)[C@H]1CCCNCC1: 293
Cc1ccc([C@@H](O)/C=C/[C@]23CCN[C@H]2[C@@H](N)C3)cc1: 126
C[C@@H](c1ccccc1)c1cc(C(C)(C)C)nn1CO: 0
COc1ccc2c(N(C)C)nccc2c1C(C)(C)C: 73

**C6H6O2 (±0.8 kJ/mol)**

C#C[C@@H](C=O)/C=C/O: 3
C#C[C@@H](C=O)/C=C\O: 0

**C17H19N5OS (±1.4 kJ/mol)**

N#Cc1cc2scnc2cc1/N=N/[C@@H]1CC[C@H]2CCN[C@@]21CCO: 52
N#Cc1cc2scnc2cc1/N=N/[C@@H]1CC[C@H]2CCN[C@]21CCO: 8
N#Cc1cc2scnc2cc1/N=N/[C@@H]1CC[C@@H]2CCN[C@@]21CCO: 0

**C18H25F3N2O (±1.4 kJ/mol)**

C=C[C@@H](N[C@@H]1CC[C@H](O)[C@@H](CCN)C1)c1ccccc1C(F)(F)F: 29
C=C[C@@H](N[C@@H]1CC[C@@H](O)[C@H](CCN)C1)c1ccccc1C(F)(F)F: 21
C=C[C@@H](N[C@@H]1CC[C@H](O)[C@H](CCN)C1)c1ccccc1C(F)(F)F: 0
C=C[C@@H](N[C@@H]1CC[C@@H](O)[C@@H](CCN)C1)c1ccccc1C(F)(F)F: 28